Geometry and vibrations, calculated (isolated molecules, Å, at the energy minimum):

**C[C@H](CCCN)P(C)(C)=O, C7H18NOP**

Harmonic vibrations (cm^-1): 78, 83, 114, 155, 170, 192, 202, 212, 233, 238, 272, 273, 297, 310, 371, 378, 408, 478, 571, 634, 716, 746, 786, 844, 846, 870, 894, 915, 930, 956, 962, 1017, 1028, 1048, 1102, 1134, 1144, 1154, 1224, 1251, 1281, 1306, 1322, 1330, 1334, 1353, 1356, 1414, 1415, 1430, 1454, 1464, 1468, 1484, 1495, 1500, 1510, 1514, 1526, 1663, 2990, 3009, 3033, 3037, 3037, 3039, 3044, 3052, 3084, 3101, 3109, 3124, 3132, 3136, 3139, 3146, 3465, 3579
Zero-point energy: 157.4 kcal/mol
Entropy at 298.15 K (vibrations below 60 cm^-1 counted as 60): 463.7 J/(mol K)
Rotational constants (GHz): 1.563, 0.873, 0.697

28
C[C@H](CCCN)P(C)(C)=O C7H18NOP
H -1.1047 -1.2756 -3.3686
H 2.6521 2.0074 1.6651
H -2.6056 1.3323 1.0225
H 1.2812 -1.9581 -0.2198
C -2.1248 1.0799 0.0768
H -2.9086 0.8697 -0.6496
H 3.6176 -0.0068 0.7875
H 0.5841 1.7701 0.3662
H 2.4262 0.4295 -0.2490
C -1.1939 -0.1173 0.2721
C -0.2402 0.0867 1.4597
H 0.2786 2.1124 2.0591
H -1.8025 -1.0054 0.4775
H 0.4078 -0.7854 1.5561
C 0.6380 1.3474 1.3696
C 2.1024 1.0597 1.6646
P -0.2920 -0.5101 -1.2625
H -2.0817 0.0599 -2.7503
H -1.5737 1.9543 -0.2664
H -2.3059 -1.5789 -2.0944
H 0.9342 -2.4512 -1.8867
C 0.4906 -2.1014 -0.9553
N 2.6169 0.0960 0.6914
C -1.5775 -0.8648 -2.4777
O 0.6558 0.5371 -1.7165
H 2.2046 0.6261 2.6628
H -0.8507 0.1252 2.3648
H -0.2283 -2.8386 -0.5991

**O=C(CS)OC(=O)CC1CC1, C7H10O3S**

Harmonic vibrations (cm^-1): 29, 49, 58, 74, 95, 157, 211, 228, 263, 310, 328, 417, 432, 514, 632, 646, 730, 761, 779, 804, 820, 834, 850, 923, 943, 980, 1013, 1037, 1055, 1079, 1126, 1140, 1145, 1202, 1208, 1232, 1259, 1286, 1299, 1326, 1420, 1452, 1474, 1482, 1521, 1820, 1833, 2701, 3065, 3109, 3129, 3146, 3151, 3174, 3175, 3232, 3245
Zero-point energy: 102.1 kcal/mol
Entropy at 298.15 K (vibrations below 60 cm^-1 counted as 60): 459.0 J/(mol K)
Rotational constants (GHz): 1.341, 0.655, 0.598

21
O=C(CS)OC(=O)CC1CC1 C7H10O3S
H 0.7361 -3.4458 -0.0685
H -0.9565 -1.2802 1.3444
O 1.0270 1.3776 1.6678
C 1.1579 -0.9031 0.8934
C 0.5967 2.1963 -0.9839
H -1.6660 -1.7112 -0.9944
S -1.9105 1.8923 0.1805
C -0.2122 -2.9679 0.1287
C -0.6186 -1.8269 -0.7636
H -0.9836 -3.6243 0.5000
C -0.1807 -1.5581 0.6446
H 1.8802 -1.2653 0.1613
H -0.0592 3.2016 0.7829
C 1.0542 0.5895 0.7667
H 1.5213 -1.1233 1.8948
O 1.0280 2.6082 -2.0172
H -0.7392 3.7967 -0.7482
H 0.0574 -1.5389 -1.5549
O 1.0188 0.9492 -0.5597
H -2.2901 1.7202 -1.0909
C -0.4609 2.9133 -0.1837

**CC(=O)N[C@H](C)c1ccccc1, C10H13NO**

Harmonic vibrations (cm^-1): 30, 40, 61, 79, 116, 182, 227, 255, 282, 321, 387, 399, 412, 506, 548, 582, 627, 639, 645, 713, 776, 796, 862, 917, 932, 990, 991, 1008, 1011, 1019, 1047, 1057, 1059, 1094, 1130, 1160, 1174, 1200, 1232, 1268, 1316, 1349, 1379, 1383, 1406, 1407, 1480, 1485, 1488, 1497, 1511, 1532, 1540, 1633, 1655, 1740, 3044, 3057, 3063, 3123, 3142, 3143, 3148, 3170, 3177, 3188, 3197, 3209, 3648
Zero-point energy: 132.8 kcal/mol
Entropy at 298.15 K (vibrations below 60 cm^-1 counted as 60): 457.9 J/(mol K)
Rotational constants (GHz): 2.057, 0.475, 0.462

25
CC(=O)N[C@H](C)c1ccccc1 C10H13NO
H -1.6621 1.0000 -0.8344
C 0.6496 1.3488 1.6126
H 1.2656 3.2164 2.4694
C -1.0122 1.4814 -0.1144
C -0.1365 -0.7933 0.5428
H 1.2575 -1.6596 -3.1036
H -1.4133 -2.5139 0.7056
C 0.6260 2.7340 1.7439
C -0.2134 3.4955 0.9398
N 0.3377 -1.1309 -0.7966
O 0.9099 -3.2422 -0.2416
H -0.2306 4.5715 1.0373
H 0.9540 -3.3982 -2.9134
H 0.5878 -1.2016 1.2491
H 0.4197 -0.3954 -1.4749
H -2.2456 -1.0559 0.1348
H 1.3087 0.7580 2.2350
C 1.4219 -2.5252 -2.4653
C 0.8734 -2.3482 -1.0706
C -1.4908 -1.4355 0.8224
H 2.4895 -2.7205 -2.3929
C -1.0323 2.8655 0.0080
H -1.8061 -1.2098 1.8403
H -1.6904 3.4510 -0.6184
C -0.1678 0.7082 0.6852

**NC[C@@H]1CC[C@@H](O)CC1, C7H15NO**

Harmonic vibrations (cm^-1): 81, 121, 191, 214, 231, 271, 277, 328, 353, 413, 459, 474, 503, 598, 792, 802, 832, 882, 912, 954, 961, 1003, 1024, 1050, 1073, 1093, 1098, 1115, 1141, 1157, 1208, 1223, 1268, 1282, 1299, 1309, 1339, 1343, 1347, 1356, 1390, 1403, 1410, 1430, 1446, 1488, 1492, 1501, 1509, 1517, 1659, 2971, 2976, 2982, 3008, 3014, 3021, 3035, 3054, 3068, 3070, 3091, 3104, 3502, 3589, 3836
Zero-point energy: 138.6 kcal/mol
Entropy at 298.15 K (vibrations below 60 cm^-1 counted as 60): 393.3 J/(mol K)
Rotational constants (GHz): 3.800, 0.881, 0.760

24
NC[C@@H]1CC[C@@H](O)CC1 C7H15NO
H 0.0999 1.8598 -3.4371
H -1.3904 1.3783 -1.0679
C 0.5731 0.9537 -1.7785
H 2.3231 1.6413 -0.7592
N -1.4971 -1.7111 2.2486
H -1.9124 -0.9508 2.7716
H 1.8464 -0.6273 0.1305
H 0.5012 -1.0639 2.6920
C -0.8613 -0.6254 -0.4591
H -1.8807 -0.9341 -0.2339
C -0.1363 -1.3562 1.8485
O 0.6104 2.0746 -2.6538
H -1.3540 0.2171 -2.3910
C 1.3003 1.3557 -0.5115
C -0.8489 0.5172 -1.4690
H 0.3195 -2.2393 1.3945
C -0.1425 -0.2291 0.8270
H -0.6809 0.6215 1.2668
H 1.7803 0.5488 1.4303
H 1.1077 0.1100 -2.2358
C 1.2798 0.2279 0.5147
H -1.4884 -2.5126 2.8642
H 0.8046 2.2413 -0.1052
H -0.3534 -1.4974 -0.8866

**CC(C)(C)[C@H]1CC1=O, C7H12O**

Harmonic vibrations (cm^-1): 51, 114, 217, 246, 277, 280, 295, 322, 370, 383, 432, 463, 568, 689, 731, 823, 867, 950, 952, 963, 984, 997, 1042, 1064, 1076, 1088, 1138, 1226, 1264, 1297, 1346, 1402, 1404, 1427, 1432, 1488, 1491, 1494, 1510, 1515, 1526, 1903, 3025, 3028, 3035, 3103, 3105, 3106, 3110, 3112, 3115, 3124, 3130, 3223
Zero-point energy: 109.1 kcal/mol
Entropy at 298.15 K (vibrations below 60 cm^-1 counted as 60): 384.4 J/(mol K)
Rotational constants (GHz): 3.202, 1.523, 1.358

20
CC(C)(C)[C@H]1CC1=O C7H12O
H -1.8385 0.2794 1.4142
C 0.8675 -0.1368 1.2693
H -1.9537 1.4952 0.1371
H -1.2391 -0.2394 -1.5128
C -0.5230 -0.6042 -0.7824
H 1.5770 1.1255 -1.0662
H 0.3668 -0.9259 1.8309
H 0.3222 -1.9517 -2.4096
H 1.0241 2.3343 0.0981
H 1.1606 0.6436 1.9715
H 0.0550 1.9810 -1.3359
C 0.6968 1.5390 -0.5727
H 1.7805 -0.5454 0.8360
C -0.6526 -2.0174 -0.4262
C 0.4368 -1.7063 -1.3631
H 1.4502 -1.7498 -0.9863
H -0.9967 1.8262 1.5834
C -0.0495 0.4556 0.2016
O -1.1985 -2.8518 0.2380
C -1.2859 1.0490 0.8750

**N=C/C=C\c1ccccc1, C9H9N**

Harmonic vibrations (cm^-1): 51, 88, 160, 202, 260, 357, 409, 420, 499, 539, 626, 688, 713, 740, 781, 816, 863, 866, 941, 992, 1003, 1008, 1017, 1041, 1052, 1102, 1109, 1173, 1183, 1200, 1234, 1285, 1325, 1356, 1394, 1445, 1480, 1530, 1618, 1634, 1652, 1687, 3083, 3153, 3176, 3183, 3186, 3192, 3200, 3210, 3469
Zero-point energy: 97.8 kcal/mol
Entropy at 298.15 K (vibrations below 60 cm^-1 counted as 60): 385.0 J/(mol K)
Rotational constants (GHz): 3.226, 0.763, 0.656

19
N=C/C=C\c1ccccc1 C9H9N
H 1.8787 -1.7294 0.8590
H 0.9991 2.8255 -0.8327
H -0.0206 -2.5265 -0.6519
C -2.5840 -0.3676 0.1415
C 2.3569 1.5708 0.2579
H 3.0770 2.3585 0.4277
C 0.2610 0.8214 -0.6678
N -3.8626 -0.4117 0.0931
C 1.6822 -0.7285 0.4977
C 0.4875 -0.4703 -0.1828
H -4.2586 0.4452 0.4731
H -0.6286 1.0230 -1.2481
C 1.1870 1.8340 -0.4457
C -1.8054 -1.5145 -0.3115
C 2.6045 0.2837 0.7251
C -0.4650 -1.5697 -0.4025
H 3.5175 0.0684 1.2618
H -2.3899 -2.3971 -0.5372
H -2.0366 0.4849 0.5434